Bond strengths of CC(=O)COc1ccnnc1 (computed, gas phase, 298.15 K, machine-learned potential, ±2 kJ/mol)

bond,radicals formed,bond dissociation enthalpy (kJ/mol)
C-C,methyl radical ([CH3]) + O=[C]COc1ccnnc1,362.8
C-C,acetyl radical (C[C]=O) + [CH2]Oc1ccnnc1,336.7
C-O,[CH2]C(C)=O + [O]c1ccnnc1,276.0
C-O,CC(=O)C[O] + [c]1ccnnc1,419.6
C-H,[CH2]C(=O)COc1ccnnc1 + hydrogen atom ([H]),401.1
C-H,CC(=O)[CH]Oc1ccnnc1 + hydrogen atom ([H]),370.4
C-H,CC(=O)COc1[c]cnnc1 + hydrogen atom ([H]),467.8
C-H,CC(=O)COc1c[c]nnc1 + hydrogen atom ([H]),454.8
C-H,CC(=O)COc1[c]nncc1 + hydrogen atom ([H]),451.4